# Calculated proton affinities of CBCC(=O)O (gas phase, 298.15 K, machine-learned potential, ±1.8 kJ/mol)

ion formed: atom, proton affinity (kJ/mol)
CBCC(O)=[OH+]: O, 813